**Computed heats of reaction (isolated molecules, 298.15 K, ±3 kJ/mol)**

reaction	type	reaction enthalpy (kJ/mol)
C=COC(C=CC#N)COC + BrBr = COCC(C=CC#N)OC(Br)CBr	addition of bromine to the C=C bond	-117
C=COC(C=CC#N)COC + Br = C=COC(COC)CC(Br)C#N	addition of hydrogen bromide to the C=C bond	-53
CC(=O)Oc1ccc2ccc(F)cc2n1 + ClCl = CC(=O)Oc1nc2cc(F)ccc2cc1Cl + Cl	chlorination of the aromatic ring	-114
CN(C)c1cccc2cc(-c3ccccc3)[nH]c12 + O[N+](=O)[O-] = CN(C)c1cccc2cc(-c3ccccc3[N+](=O)[O-])[nH]c12 + O	nitration of the aromatic ring with nitric acid	-110
CN(C)c1cccc2cc(-c3ccccc3)[nH]c12 + ClCl = CN(C)c1cccc2cc(-c3ccc(Cl)cc3)[nH]c12 + Cl	chlorination of the aromatic ring	-123
CC#CCC=CC(N)=O + Cl = CC#CCCC(Cl)C(N)=O	addition of hydrogen chloride to the C=C bond	-57
CC#CCC=CC(N)=O + [H][H] = CC#CCCCC(N)=O	hydrogenation of the C=C bond	-120